**Deprotonation enthalpies (computed, gas phase, 298.15 K, from a machine-learned potential, ±0.03 eV)**

**COCC1C=CCCC1B(O)O**

{"ion_formed": "COCC1C=CCCC1B([O-])O", "atom": "O", "deprotonation_enthalpy_ev": 15.425}

**COCC1C=CCCC1N**

{"ion_formed": "COCC1C=CCCC1[NH-]", "atom": "N", "deprotonation_enthalpy_ev": 16.920}

**COc1ccc(C2C=CCCC2CC#N)cc1**

{"ion_formed": "COc1ccc(C2C=CCCC2[CH-]C#N)cc1", "atom": "C", "deprotonation_enthalpy_ev": 16.056}

**COc1ccc(C2C=CCCC2[N+](=O)[O-])cc1**

{"ion_formed": "COc1ccc(C2C=CCC[C-]2[N+](=O)[O-])cc1", "atom": "C", "deprotonation_enthalpy_ev": 15.290}

**COc1ccc(C2CCC=CC2C(C)=O)cc1**

{"ion_formed": "COc1ccc(C2CCC=C[C-]2C(C)=O)cc1", "atom": "C", "deprotonation_enthalpy_ev": 15.227}
{"ion_formed": "[CH2-]C(=O)C1C=CCCC1c1ccc(OC)cc1", "atom": "C", "deprotonation_enthalpy_ev": 15.659}